Computed reaction enthalpies from bond strengths (gas phase, 298.15 K, bond dissociation enthalpies in kcal/mol, from a machine-learned potential, ±0.5 kcal/mol):

CCC=NCN + hydrogen sulfide, S -> CCC=NCS + ammonia, N
Broken: C-N in CCC=NCN 76.9, S-H in hydrogen sulfide, S 90.9
Formed: C-S in CCC=NCS 63.2, N-H in ammonia, N 107.2
ΔH = 167.8 - 170.4 = -2.6 kcal/mol

2-isopropenylthiophene, C=C(C)c1cccs1 + chlorine, ClCl -> C=C(C)Cl + 2-chlorothiophene, Clc1cccs1
Broken: C-C in 2-isopropenylthiophene, C=C(C)c1cccs1 118.5, Cl-Cl in chlorine, ClCl 57.8
Formed: C-Cl in C=C(C)Cl 94.0, C-Cl in 2-chlorothiophene, Clc1cccs1 97.8
ΔH = 176.3 - 191.8 = -15.5 kcal/mol